Deprotonation enthalpies, calculated (gas phase, 298.15 K, ±0.5 kcal/mol)

O=C(C(F)F)C1CO1:

ion formed: atom | deprotonation enthalpy (kcal/mol)
O=C([C-](F)F)C1CO1: C | 359.2
O=C([C-]1CO1)C(F)F: C | 362.3

O=C(C1CCC1)C1CO1:

O=C([C-]1CCC1)C1CO1: C | 366.6
O=C([C-]1CO1)C1CCC1: C | 376.0

O=C(C1CO1)C(F)(F)F:

O=C([C-]1CO1)C(F)(F)F: C | 356.3

O=C(C1CO1)C1CO1:

O=C([C-]1CO1)C1CO1: C | 372.5